# Bond dissociation enthalpies, computed (isolated molecules, 298.15 K, some bonds left out, ±0.5 kcal/mol)

## C#Cc1nc(F)cs1

bond: radicals formed | bond dissociation enthalpy (kcal/mol)
- C-C: [C]#C + Fc1cs[c]n1 | 137.7
- C-H: [C]#Cc1nc(F)cs1 + [H] | 130.7
- C-F: C#Cc1n[c]cs1 + [F] | 127.0
- C-H: C#Cc1nc(F)[c]s1 + [H] | 120.5

## COC(=O)CN=Cc1ccc([N+](=O)[O-])cc1

- C-H: COC(=O)CN=Cc1c[c]c([N+](=O)[O-])cc1 + [H] | 115.5
- C-H: COC(=O)CN=Cc1[c]cc([N+](=O)[O-])cc1 + [H] | 113.9
- C-C: [CH]=NCC(=O)OC + O=[N+]([O-])c1cc[c]cc1 | 106.9
- C-O: C[O] + O=[C]CN=Cc1ccc([N+](=O)[O-])cc1 | 100.0
- C-H: [CH2]OC(=O)CN=Cc1ccc([N+](=O)[O-])cc1 + [H] | 99.8
- C-H: COC(=O)CN=[C]c1ccc([N+](=O)[O-])cc1 + [H] | 97.1
- C-O: [CH3] + [O]C(=O)CN=Cc1ccc([N+](=O)[O-])cc1 | 88.5
- C-H: COC(=O)[CH]N=Cc1ccc([N+](=O)[O-])cc1 + [H] | 80.2
- C-C: CO[C]=O + [CH2]N=Cc1ccc([N+](=O)[O-])cc1 | 74.0
- C-N: [CH2]C(=O)OC + [N]=Cc1ccc([N+](=O)[O-])cc1 | 71.6